## Calculated conformers (isolated molecules, atoms numbered as in the SMILES, hydrogens last, ±0.1 kcal/mol)

### Cc1ccc(/C(O)=C/C(=O)CC(F)(F)F)cc1

conformer	shape	ΔE (kcal/mol)
1	C4-C5-C6-O7 -163°; C5-C6-O7-H23 -179°; C6-C8-C9-O10 -1°; C8-C9-C11-C12 -70°; C9-C11-C12-F13 68°; hydrogen bond O7-H···O10 1.63 Å	0.00
2	C4-C5-C6-O7 -165°; C5-C6-O7-H23 -179°; C6-C8-C9-O10 -1°; C8-C9-C11-C12 -73°; C9-C11-C12-F13 -175°; hydrogen bond O7-H···O10 1.63 Å	0.04
3	C4-C5-C6-O7 -177°; C5-C6-O7-H23 -180°; C6-C8-C9-O10 -1°; C8-C9-C11-C12 -65°; C9-C11-C12-F13 -171°; hydrogen bond O7-H···O10 1.62 Å	0.09
4	C4-C5-C6-O7 161°; C5-C6-O7-H23 179°; C6-C8-C9-O10 -1°; C8-C9-C11-C12 151°; C9-C11-C12-F13 -173°; hydrogen bond O7-H···O10 1.63 Å	1.25

### CC(=O)OC[C@H](Br)CO

conformer	shape	ΔE (kcal/mol)
1	C1-C2-O4-C5 178°; C2-O4-C5-C6 94°; O4-C5-C6-Br7 60°; C5-C6-C8-O9 -61°; C6-C8-O9-H18 81°; hydrogen bond O9-H···O3 1.96 Å	0.00
2	C1-C2-O4-C5 -177°; C2-O4-C5-C6 -96°; O4-C5-C6-Br7 -170°; C5-C6-C8-O9 56°; C6-C8-O9-H18 -78°; hydrogen bond O9-H···O3 1.97 Å	1.18
3	C1-C2-O4-C5 178°; C2-O4-C5-C6 81°; O4-C5-C6-Br7 -180°; C5-C6-C8-O9 57°; C6-C8-O9-H18 63°	1.87
4	C1-C2-O4-C5 179°; C2-O4-C5-C6 -75°; O4-C5-C6-Br7 -59°; C5-C6-C8-O9 58°; C6-C8-O9-H18 63°	2.11
5	C1-C2-O4-C5 -176°; C2-O4-C5-C6 -100°; O4-C5-C6-Br7 -156°; C5-C6-C8-O9 -67°; C6-C8-O9-H18 82°; hydrogen bond O9-H···O3 1.96 Å	2.67

### NCCOC(=O)NCS

conformer	shape	ΔE (kcal/mol)
1	H10-N1-C2-C3 51°; N1-C2-C3-O4 62°; C2-C3-O4-C5 -101°; C3-O4-C5-O6 -2°; O4-C5-N7-C8 -167°	0.00
2	H10-N1-C2-C3 -64°; N1-C2-C3-O4 65°; C2-C3-O4-C5 -180°; C3-O4-C5-O6 -1°; O4-C5-N7-C8 167°	0.08
3	H10-N1-C2-C3 -56°; N1-C2-C3-O4 63°; C2-C3-O4-C5 -178°; C3-O4-C5-O6 -1°; O4-C5-N7-C8 168°	0.12
4	H10-N1-C2-C3 -65°; N1-C2-C3-O4 65°; C2-C3-O4-C5 -176°; C3-O4-C5-O6 0°; O4-C5-N7-C8 -167°	0.15